# Electron affinities of radicals (calculated, isolated molecules, 298.15 K, machine-learned potential, ±0.02 eV)

radical	anion	electron affinity (eV)
CCC(=O)[CH]Br	CCC(=O)[CH-]Br	2.034
C[CH]C(=O)CBr	C[CH-]C(=O)CBr	2.040
O=C(O)[CH]c1ncon1	O=C(O)[CH-]c1ncon1	2.751
[O]C(=O)Cc1ncon1	O=C([O-])Cc1ncon1	3.790